# Reaction thermochemistry (calculated, gas phase, 298.15 K, ±4 kJ/mol)

| reaction | reaction enthalpy (kJ/mol) | Gibbs energy of reaction (kJ/mol) |
| --- | --- | --- |
| CN(C)COc1cccc(S(C)(=O)=O)c1 + nitric acid (O[N+](=O)[O-]) → CN(C)COc1ccc([N+](=O)[O-])c(S(C)(=O)=O)c1 + water (O) | -98.5 | -91.0 |
| 2-phosphonofuran (O=P(O)(O)c1ccco1) + nitric acid (O[N+](=O)[O-]) → O=[N+]([O-])c1ccc(P(=O)(O)O)o1 + water (O) | -97.6 | -93.4 |